Molecules relaxed and distorted, calculated positions (pm). Atoms in the order of the SMILES, hydrogens last

## CCO[SiH2]O

Relaxed:
{"atoms": ["C", "C", "O", "Si", "O", "H", "H", "H", "H", "H", "H", "H", "H"],
 "positions": [[52.2, -195.8, -67.3], [20.4, -81.3, 25.8], [-30.2, 27.9, -50.2], [-19.5, 182.4, -0.4], [-107.9, 214.3, 133.6], [127.9, -166.1, -139.6], [89.4, -281.3, -10.8], [-37.2, -226.1, -121.4], [110.2, -50.5, 80.3], [-54.3, -111.1, 99.4], [118.3, 213.3, 40.2], [-65.8, 261.9, -115.0], [-203.2, 212.7, 125.5]]}

130 zJ higher:
{"atoms": ["C", "C", "O", "Si", "O", "H", "H", "H", "H", "H", "H", "H", "H"],
 "positions": [[52.2, -195.8, -67.3], [20.4, -81.3, 25.8], [-24.2, 14.8, -41.1], [-19.5, 182.4, -0.4], [-107.9, 214.3, 133.6], [127.9, -166.1, -139.6], [89.4, -281.3, -10.8], [-37.2, -226.1, -121.4], [110.2, -50.5, 80.3], [-54.3, -111.1, 99.4], [118.3, 213.3, 40.2], [-65.8, 261.9, -115.0], [-203.2, 212.7, 125.5]]}

## COCSSCC(C)(C)C

201 zJ higher:
{"atoms": ["C", "O", "C", "S", "S", "C", "C", "C", "C", "C", "H", "H", "H", "H", "H", "H", "H", "H", "H", "H", "H", "H", "H", "H", "H", "H"],
 "positions": [[278.7, -144.4, -123.5], [283.8, -2.8, -119.5], [328.3, 49.4, -3.7], [211.4, 29.2, 130.6], [69.8, 181.8, 82.6], [-34.5, 86.0, -34.2], [-157.3, 23.9, 23.7], [-235.4, -45.6, -87.9], [-121.6, -84.6, 139.6], [-248.6, 129.3, 89.2], [373.2, -185.8, -92.7], [246.2, -177.1, -215.4], [211.5, -186.3, -38.9], [414.0, -3.8, 45.5], [354.1, 152.6, -14.7], [-68.1, 167.4, -105.7], [22.8, 24.0, -87.8], [-331.5, -87.9, -54.0], [-171.7, -118.1, -142.7], [-264.9, 30.4, -166.1], [-217.8, -134.9, 160.0], [-71.9, -37.4, 211.7], [-56.3, -153.7, 86.0], [-345.0, 77.4, 127.8], [-203.9, 180.7, 169.2], [-274.9, 206.1, 19.7]]}

Relaxed:
{"atoms": ["C", "O", "C", "S", "S", "C", "C", "C", "C", "C", "H", "H", "H", "H", "H", "H", "H", "H", "H", "H", "H", "H", "H", "H", "H", "H"],
 "positions": [[278.7, -144.4, -118.8], [287.7, -3.2, -119.8], [330.5, 49.3, 2.4], [209.0, 38.0, 137.4], [72.9, 178.5, 81.3], [-36.8, 90.9, -34.6], [-161.1, 24.4, 25.5], [-236.3, -41.4, -90.2], [-123.0, -81.8, 127.9], [-250.5, 129.4, 90.8], [375.8, -189.2, -95.9], [247.3, -174.8, -218.1], [205.5, -178.8, -45.1], [419.3, -3.2, 39.7], [352.7, 154.3, -14.1], [-67.5, 167.9, -105.9], [24.9, 19.1, -88.5], [-327.4, -89.1, -54.2], [-174.8, -117.8, -138.2], [-264.3, 32.2, -165.7], [-212.9, -131.2, 165.4], [-70.6, -38.0, 212.8], [-58.3, -157.8, 83.7], [-340.2, 82.5, 131.6], [-198.6, 179.8, 172.3], [-281.9, 204.6, 18.2]]}